Conformers of CO/C(Cc1ccc(C)cc1)=N\CCC#N (computed, gas phase, atoms numbered as in the SMILES, hydrogens last, ±0.1 kcal/mol):

| conformer | shape | ΔE (kcal/mol) |
| --- | --- | --- |
| 1 | C1-O2-C3-C4 3°; O2-C3-C4-C5 76°; C3-C4-C5-C6 44°; C3-N12-C13-C14 -148°; N12-C13-C14-C15 62° | 0.00 |
| 2 | C1-O2-C3-C4 8°; O2-C3-C4-C5 72°; C3-C4-C5-C6 -140°; C3-N12-C13-C14 179°; N12-C13-C14-C15 179° | 0.59 |
| 3 | C1-O2-C3-C4 8°; O2-C3-C4-C5 72°; C3-C4-C5-C6 41°; C3-N12-C13-C14 180°; N12-C13-C14-C15 179° | 0.59 |